One bond to hydrogen stretched or pressed: computed positions (bohr) and forces (hartree/bohr, ±0.00018); atoms in the order of the SMILES, hydrogens last

molecule                  bond    relaxed length (bohr)  length (bohr)  force on H, away from its neighbour (hartree/bohr)  energy above the relaxed shape (hartree)
C=CC(C=C)C[C@@H](C=C)COC  C9–H25  2.042                  2.654          -0.0928                                             0.0384
C=C=CF                    C3–H7   2.038                  2.446          -0.0829                                             0.0207

C=CC(C=C)C[C@@H](C=C)COC

C1: at (3.349, -2.292, 6.206); force (0.0000, 0.0005, -0.0003)
C2: at (2.153, -0.326, 5.184); force (0.0002, -0.0006, 0.0001)
C3: at (0.070, -0.455, 3.245); force (-0.0005, -0.0001, -0.0002)
C4: at (-1.039, -3.064, 3.064); force (0.0003, 0.0000, -0.0007)
C5: at (-0.934, -4.610, 1.077); force (0.0000, 0.0004, 0.0001)
C6: at (1.020, 0.604, 0.727); force (0.0002, 0.0004, 0.0008)
C7: at (-1.099, 1.294, -1.122); force (-0.0011, -0.0015, -0.0002)
C8: at (-2.460, 3.626, -0.271); force (-0.0022, 0.0087, 0.0027)
C9: at (-4.902, 3.720, 0.339); force (-0.0318, 0.0689, 0.0238)
C10: at (-0.039, 1.703, -3.760); force (-0.0007, -0.0001, -0.0011)
O11: at (1.061, -0.573, -4.611); force (-0.0005, 0.0002, 0.0008)
C12: at (2.046, -0.322, -7.068); force (0.0000, 0.0001, -0.0008)
H13: at (4.858, -2.011, 7.552); force (-0.0001, -0.0001, 0.0000)
H14: at (2.862, -4.215, 5.714); force (-0.0001, 0.0001, 0.0001)
H15: at (2.722, 1.570, 5.716); force (0.0001, 0.0003, 0.0002)
H16: at (-1.439, 0.802, 3.915); force (0.0002, 0.0000, -0.0001)
H17: at (-1.980, -3.718, 4.763); force (-0.0002, -0.0002, 0.0005)
H18: at (-1.783, -6.465, 1.163); force (-0.0001, -0.0002, 0.0001)
H19: at (-0.028, -4.081, -0.678); force (0.0000, 0.0000, 0.0001)
H20: at (2.137, 2.306, 1.100); force (-0.0001, -0.0001, 0.0000)
H21: at (2.299, -0.753, -0.148); force (-0.0001, -0.0001, -0.0001)
H22: at (-2.452, -0.259, -1.228); force (0.0001, -0.0006, -0.0001)
H23: at (-1.327, 5.335, -0.133); force (0.0000, -0.0007, -0.0002)
H24: at (-6.078, 2.050, 0.237); force (-0.0041, 0.0037, 0.0019)
H25: at (-6.043, 5.977, 1.143); force (0.0396, -0.0791, -0.0281)
H26: at (-1.553, 2.283, -5.053); force (0.0003, -0.0001, 0.0004)
H27: at (1.385, 3.214, -3.736); force (0.0003, 0.0002, 0.0001)
H28: at (3.508, 1.140, -7.141); force (-0.0001, -0.0001, 0.0000)
H29: at (0.560, 0.164, -8.424); force (0.0004, 0.0000, 0.0004)
H30: at (2.870, -2.128, -7.591); force (0.0000, 0.0001, 0.0001)

C=C=CF

C1: at (-0.467, 1.736, 1.775); force (-0.0002, 0.0011, 0.0007)
C2: at (0.012, 0.049, 0.037); force (0.0034, -0.0022, -0.0037)
C3: at (0.563, -1.601, -1.708); force (0.0631, -0.0047, -0.0388)
F4: at (-1.075, -3.423, -2.408); force (0.0051, 0.0030, -0.0001)
H5: at (-0.011, 1.389, 3.737); force (0.0000, 0.0000, -0.0001)
H6: at (-1.345, 3.521, 1.299); force (0.0001, -0.0003, 0.0001)
H7: at (2.676, -1.684, -2.938); force (-0.0715, 0.0030, 0.0418)